Calculated deprotonation enthalpies (isolated molecules, 298.15 K, ±0.5 kcal/mol)

N#CCCC(O)CO:

ion formed,atom,deprotonation enthalpy (kcal/mol)
N#CCCC([O-])CO,O,352.6
N#CCCC(O)C[O-],O,354.3

CC(=S)OCC=O:

ion formed,atom,deprotonation enthalpy (kcal/mol)
CC(=S)O[CH-]C=O,C,349.7

CC(CCN)C(F)(F)F:

ion formed,atom,deprotonation enthalpy (kcal/mol)
CC(CC[NH-])C(F)(F)F,N,387.5

CS(=O)C1=CC1C=O:

ion formed,atom,deprotonation enthalpy (kcal/mol)
[CH2-]S(=O)C1=CC1C=O,C,360.5
CS(=O)C1=C[C-]1C=O,C,366.4

CC(=O)CC1CC1 ((2-oxopropyl)cyclopropane):

ion formed,atom,deprotonation enthalpy (kcal/mol)
CC(=O)[CH-]C1CC1,C,365.3
[CH2-]C(=O)CC1CC1,C,366.7

CCCOCNC(C)=O:

ion formed,atom,deprotonation enthalpy (kcal/mol)
CCCOC[N-]C(C)=O,N,355.2
[CH2-]C(=O)NCOCCC,C,373.4

CC(=O)OC(CF)=NO:

ion formed,atom,deprotonation enthalpy (kcal/mol)
CC(=O)OC(CF)=N[O-],O,343.3
[CH2-]C(=O)OC(CF)=NO,C,356.2

C1CCC2NSCC2C1:

ion formed,atom,deprotonation enthalpy (kcal/mol)
C1CCC2[N-]SCC2C1,N,375.2

C=C(C)CC(N)=S:

ion formed,atom,deprotonation enthalpy (kcal/mol)
C=C(C)CC([NH-])=S,N,344.6